A relaxed molecule, calculated positions (Å). Atoms in the order of the SMILES, hydrogens last

{"atoms": ["O", "C", "C", "C", "Cl", "N", "C", "C", "C", "C", "N", "C", "C", "H", "H", "H", "H", "H", "H", "H", "H", "H"],
 "positions": [[-1.134, 1.389, 1.961], [-0.018, 1.016, 1.687], [0.659, -0.158, 2.366], [-0.326, -1.054, 3.079], [-1.254, -2.043, 1.916], [0.836, 1.737, 0.855], [0.963, 1.608, -0.402], [0.273, 0.684, -1.322], [-0.925, 0.03, -1.04], [-1.448, -0.834, -1.994], [-0.876, -1.082, -3.175], [0.266, -0.443, -3.441], [0.868, 0.445, -2.561], [1.361, 0.26, 3.092], [1.249, -0.717, 1.639], [0.182, -1.751, 3.737], [-1.049, -0.467, 3.637], [1.707, 2.247, -0.877], [-1.462, 0.193, -0.118], [-2.378, -1.351, -1.799], [0.716, -0.651, -4.402], [1.792, 0.938, -2.833]]}

Bonds of each atom but hydrogen, with their lengths:
O1: C2 1.208
C2: O1 1.208, C3 1.516, N6 1.393
C3: C2 1.516, C4 1.510, H14 1.093, H15 1.090
C4: C3 1.510, Cl5 1.787, H16 1.085, H17 1.086
Cl5: C4 1.787
N6: C2 1.393, C7 1.270
C7: N6 1.270, C8 1.475, H18 1.090
C8: C7 1.475, C9 1.394, C13 1.395
C9: C8 1.394, C10 1.389, H19 1.079
C10: C9 1.389, N11 1.335, H20 1.082
N11: C10 1.335, C12 1.335
C12: N11 1.335, C13 1.388, H21 1.081
C13: C8 1.395, C12 1.388, H22 1.082

Double bonds: O1=C2, N6=C7
Aromatic bonds: C8:C9, C8:C13, C9:C10, C10:N11, N11:C12, C12:C13

SMILES: O=C(CCCl)/N=C\c1ccncc1